**Bond lengths and angles, calculated (gas phase, atoms numbered as in the SMILES, hydrogens last)**

O[C@@H]1CO[C@@H]2[C@H](NCn3cnnn3)CC[C@]12O

bond,length (Å)
O1-C2,1.409
C2-C3,1.522
C3-O4,1.433
O4-C5,1.422
C5-C6,1.533
C6-N7,1.467
N7-C8,1.441
C8-N9,1.456
N9:C10,1.341
C10:N11,1.314
N11:N12,1.358
N12:N13,1.290
C6-C14,1.530
C14-C15,1.535
C15-C16,1.528
C16-O17,1.422
C16-C2,1.547
C16-C5,1.549
N13:N9,1.344

angle,value (degrees)
O1-C2-C3,111.2
O1-C2-C16,113.8
C3-C2-C16,100.5
C2-C3-O4,104.8
C3-O4-C5,107.7
O4-C5-C6,112.9
O4-C5-C16,108.0
C6-C5-C16,105.9
C5-C6-N7,107.7
C5-C6-C14,101.3
N7-C6-C14,112.9
C6-N7-C8,115.7
N7-C8-N9,110.9
C8-N9-C10,131.1

O[C@@H]1COC[C@@H]1[C@@H](/C=C/n1ncc2nccnc21)c1cccnc1

bond,length (Å)
O1-C2,1.418
C2-C3,1.513
C3-O4,1.425
O4-C5,1.434
C5-C6,1.539
C6-C7,1.532
C7-C8,1.501
C8=C9,1.331
C9-N10,1.401
N10:N11,1.361
N11:C12,1.319
C12:C13,1.423
C13:N14,1.340
N14:C15,1.326
C15:C16,1.413
C16:N17,1.328
N17:C18,1.332
C7-C19,1.512
C19:C20,1.393
C20:C21,1.387
C21:C22,1.390
C22:N23,1.334
N23:C24,1.335
C6-C2,1.535
C18:N10,1.360
C24:C19,1.394
C18:C13,1.405

angle,value (degrees)
O1-C2-C3,110.7
O1-C2-C6,112.1
C3-C2-C6,100.1
C2-C3-O4,103.1
C3-O4-C5,107.4
O4-C5-C6,106.8
C5-C6-C7,114.2
C5-C6-C2,102.0
C7-C6-C2,114.6
C6-C7-C8,110.5
C6-C7-C19,110.6
C8-C7-C19,111.6
C7-C8-C9,122.2
C8-C9-N10,124.1

O[C@@H]1COC[C@@H]1[C@@H](/C=C\n1ncc2nccnc21)c1cccnc1

bond,length (Å)
O1-C2,1.421
C2-C3,1.535
C3-O4,1.424
O4-C5,1.416
C5-C6,1.523
C6-C7,1.527
C7-C8,1.505
C8=C9,1.335
C9-N10,1.402
N10:N11,1.364
N11:C12,1.319
C12:C13,1.421
C13:N14,1.341
N14:C15,1.326
C15:C16,1.414
C16:N17,1.327
N17:C18,1.332
C7-C19,1.517
C19:C20,1.393
C20:C21,1.389
C21:C22,1.389
C22:N23,1.336
N23:C24,1.334
C6-C2,1.540
C18:N10,1.364
C24:C19,1.396
C18:C13,1.404

angle,value (degrees)
O1-C2-C3,107.2
O1-C2-C6,113.1
C3-C2-C6,103.0
C2-C3-O4,107.6
C3-O4-C5,106.5
O4-C5-C6,103.9
C5-C6-C7,114.3
C5-C6-C2,101.4
C7-C6-C2,115.1
C6-C7-C8,109.5
C6-C7-C19,112.7
C8-C7-C19,109.8
C7-C8-C9,129.4
C8-C9-N10,128.3

O[C@@H]1COC[C@@H]1[C@H](/C=C\n1ncc2nccnc21)c1cccnc1

bond,length (Å)
O1-C2,1.413
C2-C3,1.521
C3-O4,1.431
O4-C5,1.421
C5-C6,1.522
C6-C7,1.531
C7-C8,1.504
C8=C9,1.334
C9-N10,1.405
N10:N11,1.361
N11:C12,1.320
C12:C13,1.420
C13:N14,1.342
N14:C15,1.324
C15:C16,1.415
C16:N17,1.326
N17:C18,1.333
C7-C19,1.515
C19:C20,1.393
C20:C21,1.386
C21:C22,1.391
C22:N23,1.333
N23:C24,1.335
C6-C2,1.534
C18:N10,1.362
C24:C19,1.393
C18:C13,1.404

angle,value (degrees)
O1-C2-C3,107.4
O1-C2-C6,112.2
C3-C2-C6,101.2
C2-C3-O4,107.2
C3-O4-C5,108.9
O4-C5-C6,104.6
C5-C6-C7,115.4
C5-C6-C2,100.2
C7-C6-C2,115.6
C6-C7-C8,110.6
C6-C7-C19,111.0
C8-C7-C19,108.8
C7-C8-C9,130.5
C8-C9-N10,127.7

O[C@@H]1COCCN[C@@H]1OC[C@@H]1CC[C@@H]2CCNCC[C@H]2C1

bond,length (Å)
O1-C2,1.414
C2-C3,1.530
C3-O4,1.414
O4-C5,1.409
C5-C6,1.519
C6-N7,1.462
N7-C8,1.443
C8-O9,1.420
O9-C10,1.430
C10-C11,1.519
C11-C12,1.526
C12-C13,1.522
C13-C14,1.531
C14-C15,1.529
C15-C16,1.527
C16-N17,1.456
N17-C18,1.457
C18-C19,1.530
C19-C20,1.531
C20-C21,1.534
C8-C2,1.539
C21-C11,1.527
C20-C14,1.538

angle,value (degrees)
O1-C2-C3,110.2
O1-C2-C8,108.5
C3-C2-C8,116.7
C2-C3-O4,111.9
C3-O4-C5,113.9
O4-C5-C6,114.4
C5-C6-N7,112.3
C6-N7-C8,117.6
N7-C8-O9,109.8
N7-C8-C2,113.0
O9-C8-C2,111.9
C8-O9-C10,116.8
O9-C10-C11,108.3
C10-C11-C12,112.3

O[C@@H]1COCCN[C@@H]1OC[C@@H]1CC[C@H]2CCNCC[C@H]2C1

bond,length (Å)
O1-C2,1.412
C2-C3,1.527
C3-O4,1.416
O4-C5,1.409
C5-C6,1.524
C6-N7,1.458
N7-C8,1.455
C8-O9,1.409
O9-C10,1.426
C10-C11,1.512
C11-C12,1.525
C12-C13,1.522
C13-C14,1.530
C14-C15,1.536
C15-C16,1.532
C16-N17,1.458
N17-C18,1.454
C18-C19,1.532
C19-C20,1.534
C20-C21,1.531
C8-C2,1.538
C21-C11,1.524
C20-C14,1.536

angle,value (degrees)
O1-C2-C3,111.7
O1-C2-C8,109.3
C3-C2-C8,113.9
C2-C3-O4,111.8
C3-O4-C5,114.9
O4-C5-C6,115.2
C5-C6-N7,114.5
C6-N7-C8,117.1
N7-C8-O9,107.4
N7-C8-C2,116.3
O9-C8-C2,106.4
C8-O9-C10,113.5
O9-C10-C11,108.9
C10-C11-C12,110.4